Calculated geometry and vibrations of COB(OC#N)c1occ(C(C)(C)C)c1C#N, C11H13BN2O3 (gas phase, Å, at the energy minimum)

30
COB(OC#N)c1occ(C(C)(C)C)c1C#N C11H13BN2O3
C 2.931 -2.128 2.527
O 1.807 -2.913 2.128
B 0.804 -2.490 1.363
O -0.220 -3.399 1.075
C -0.191 -4.602 1.550
N -0.219 -5.689 1.947
C 0.596 -1.094 0.730
O 1.528 -0.122 0.942
C 1.112 0.995 0.296
C -0.072 0.801 -0.342
C -0.858 1.795 -1.158
C -0.122 3.133 -1.190
C -1.014 1.274 -2.591
C -2.239 1.997 -0.528
C -0.404 -0.569 -0.054
C -1.562 -1.265 -0.500
N -2.520 -1.790 -0.886
H 3.489 -1.794 1.657
H 3.553 -2.771 3.141
H 2.606 -1.267 3.104
H 1.759 1.849 0.380
H -0.002 3.543 -0.186
H -0.694 3.849 -1.778
H 0.863 3.033 -1.647
H -1.552 0.328 -2.618
H -1.575 1.997 -3.183
H -0.039 1.131 -3.058
H -2.147 2.365 0.495
H -2.802 2.730 -1.106
H -2.812 1.071 -0.511

Harmonic vibrations (cm^-1): 20, 42, 64, 66, 89, 123, 126, 133, 162, 174, 184, 201, 226, 237, 272, 280, 306, 333, 349, 353, 420, 422, 437, 458, 502, 520, 549, 590, 618, 658, 674, 695, 742, 824, 845, 938, 950, 960, 968, 1021, 1050, 1058, 1059, 1121, 1156, 1193, 1199, 1230, 1250, 1250, 1267, 1299, 1346, 1395, 1405, 1406, 1434, 1435, 1488, 1495, 1496, 1503, 1512, 1514, 1517, 1518, 1528, 1570, 1627, 2288, 2325, 3029, 3034, 3037, 3066, 3105, 3110, 3111, 3116, 3124, 3127, 3151, 3171, 3287
Zero-point energy: 145.7 kcal/mol
Entropy at 298.15 K (vibrations below 60 cm^-1 counted as 60): 567.4 J/(mol K)
Rotational constants (GHz): 0.866, 0.287, 0.226